Reaction energies (computed, gas phase, 298.15 K, ±0.8 kcal/mol)

reaction: type | reaction enthalpy (kcal/mol)
Cn1nnc(C(=O)O[Si](C)(C)C)n1 + C → C[Si](C)(C)OC=O + Cc1nnn(C)n1: exchange of groups with methane | 1.7
Cn1nnc(C(=O)O[Si](C)(C)C)n1 + ClCl → Cn1nnc(C(=O)O[Si](C)(C)CCl)n1 + Cl: chlorination of a saturated carbon | -24.9
Cn1nnc(C(=O)O[Si](C)(C)C)n1 + ClCl → C[Si](C)(C)OC(=O)c1nnn(CCl)n1 + Cl: chlorination of a saturated carbon | -23.8
Cn1nnc(CCO)n1 → Cn1nnc(CC=O)n1 + [H][H]: loss of hydrogen from the alcohol | 20.8
Cn1nnc(CCO)n1 + C → CCO + Cc1nnn(C)n1: exchange of groups with methane | 4.5
Cn1nnc(CCO)n1 + C → CCc1nnn(C)n1 + CO: exchange of groups with methane | 7.8
Cn1nnc(CCO)n1 → C=Cc1nnn(C)n1 + O: loss of water | 9.4
Cn1nnc(NN)n1 + ClCl → NNc1nnn(CCl)n1 + Cl: chlorination of a saturated carbon | -24.8
Cn1nnc(NS(=O)(=O)C2CSC3OCNC3C2)n1 + ClCl → Cn1nnc(NS(=O)(=O)C2CSC3(Cl)OCNC3C2)n1 + Cl: chlorination of a saturated carbon | -31.7
Cn1nnc(NS(=O)(=O)C2CSC3OCNC3C2)n1 + ClCl → Cn1nnc(NS(=O)(=O)C2CC3NCOC3SC2Cl)n1 + Cl: chlorination of a saturated carbon | -25.0
Cn1nnc(NS(=O)(=O)C2CSC3OCNC3C2)n1 + OO → Cn1nnc(NS(=O)(=O)C2CC3NCOC3S(=O)C2)n1 + O: oxidation of the sulfur atom with hydrogen peroxide | -49.5
Cn1nnc(O)c1Cl + ClCl → Oc1nnn(CCl)c1Cl + Cl: chlorination of a saturated carbon | -25.3
Cn1nnc2c(OCCCO)c(F)ccc21 + O[N+](=O)[O-] → Cn1nnc2c(OCCCO)c(F)cc([N+](=O)[O-])c21 + O: nitration of the aromatic ring with nitric acid | -25.5
Cn1nnc2c(OCCCO)c(F)ccc21 + ClCl → Cn1nnc2c(OC(Cl)CCO)c(F)ccc21 + Cl: chlorination of a saturated carbon | -28.9
Cn1nnc2c(OCCCO)c(F)ccc21 + ClCl → Cn1nnc2c(OCC(Cl)CO)c(F)ccc21 + Cl: chlorination of a saturated carbon | -27.2